**Computed acidities of CS(=O)(=O)C1CCOCC1 (gas phase, 298.15 K, from a machine-learned potential, ±0.02 eV)**

ion formed: atom | deprotonation enthalpy (eV)
[CH2-]S(=O)(=O)C1CCOCC1: C | 15.666
CS(=O)(=O)[C-]1CCOCC1: C | 15.764